Tautomers, calculated (isolated molecules, 298.15 K, ±0.5 kcal/mol):

tautomer A,tautomer B,ΔH (A to B) (kcal/mol),ΔG (A to B) (kcal/mol),B at equilibrium (%)
CC1CSC(C=O)SC1CO,CC1CSC(=CO)SC1CO,2.7,2.7,<1